Acidities (computed, isolated molecules, 298.15 K, ±0.5 kcal/mol)

**CC(=O)CNC(=O)c1cccc(C(C)(C)C)c1**

| ion formed | atom | deprotonation enthalpy (kcal/mol) |
| --- | --- | --- |
| CC(=O)C[N-]C(=O)c1cccc(C(C)(C)C)c1 | N | 345.8 |
| CC(=O)[CH-]NC(=O)c1cccc(C(C)(C)C)c1 | C | 349.8 |
| [CH2-]C(=O)CNC(=O)c1cccc(C(C)(C)C)c1 | C | 353.8 |

**CC(=O)Nc1cscn1**

| ion formed | atom | deprotonation enthalpy (kcal/mol) |
| --- | --- | --- |
| CC(=O)[N-]c1cscn1 | N | 348.1 |
| [CH2-]C(=O)Nc1cscn1 | C | 367.1 |

**CC#CNC(=S)NC**

| ion formed | atom | deprotonation enthalpy (kcal/mol) |
| --- | --- | --- |
| CC#C[N-]C(=S)NC | N | 339.8 |
| CC#CNC(=S)[N-]C | N | 345.1 |

**CSc1ncc(S)cn1**

| ion formed | atom | deprotonation enthalpy (kcal/mol) |
| --- | --- | --- |
| CSc1ncc([S-])cn1 | S | 328.0 |

**O=CCC(O)F**

| ion formed | atom | deprotonation enthalpy (kcal/mol) |
| --- | --- | --- |
| O=C[CH-]C(O)F | C | 344.1 |
| O=CCC([O-])F | O | 348.6 |